Acidities, calculated (gas phase, 298.15 K, ±0.7 kcal/mol):

O=C(Nc1cocn1)c1ccncc1:

ion formed: atom; deprotonation enthalpy (kcal/mol)
- O=C([N-]c1cocn1)c1ccncc1: N; 335.0

O=C(Nc1csc(COC2CCCC2)c1)Nc1nccs1:

- O=C([N-]c1csc(COC2CCCC2)c1)Nc1nccs1: N; 334.2
- O=C([N-]c1nccs1)Nc1csc(COC2CCCC2)c1: N; 334.5